Effects of one substituent (computed, gas phase, 298.15 K, from a machine-learned potential, ±0.6 kcal/mol)

Bond dissociation enthalpy:

{"substituent": "4-fluorophenyl", "molecule": "CC(C)(C)[SiH2]Cc1ccc(F)cc1", "product": "CC(C)(C)[SiH]Cc1ccc(F)cc1 + [H]", "bond_dissociation_enthalpy_kcal_per_mol": 93.1}
{"substituent": "methylsulfinyl", "molecule": "CS(=O)C[SiH2]C(C)(C)C", "product": "CS(=O)C[SiH]C(C)(C)C + [H]", "bond_dissociation_enthalpy_kcal_per_mol": 92.2}
{"substituent": "H", "molecule": "C[SiH2]C(C)(C)C", "product": "C[SiH]C(C)(C)C + [H]", "bond_dissociation_enthalpy_kcal_per_mol": 93.5}
{"substituent": "methylsulfonyl", "molecule": "CC(C)(C)[SiH2]CS(C)(=O)=O", "product": "CC(C)(C)[SiH]CS(C)(=O)=O + [H]", "bond_dissociation_enthalpy_kcal_per_mol": 93.6}
{"substituent": "dihydroxyboryl", "molecule": "CC(C)(C)[SiH2]CB(O)O", "product": "CC(C)(C)[SiH]CB(O)O + [H]", "bond_dissociation_enthalpy_kcal_per_mol": 92.9}
{"substituent": "allyl", "molecule": "C=CCC[SiH2]C(C)(C)C", "product": "C=CCC[SiH]C(C)(C)C + [H]", "bond_dissociation_enthalpy_kcal_per_mol": 93.4}

{"substituent": "H", "molecule": "CCc1ccc2cc[nH]c2c1", "product": "CCc1c[c]c2cc[nH]c2c1 + [H]", "bond_dissociation_enthalpy_kcal_per_mol": 112.9}
{"substituent": "bromo", "molecule": "CCc1ccc2c(Br)c[nH]c2c1", "product": "CCc1c[c]c2c(Br)c[nH]c2c1 + [H]", "bond_dissociation_enthalpy_kcal_per_mol": 114.0}
{"substituent": "methoxy", "molecule": "CCc1ccc2c(OC)c[nH]c2c1", "product": "CCc1c[c]c2c(OC)c[nH]c2c1 + [H]", "bond_dissociation_enthalpy_kcal_per_mol": 113.7}
{"substituent": "acetyl", "molecule": "CCc1ccc2c(C(C)=O)c[nH]c2c1", "product": "CCc1c[c]c2c(C(C)=O)c[nH]c2c1 + [H]", "bond_dissociation_enthalpy_kcal_per_mol": 113.0}
{"substituent": "methoxycarbonyl", "molecule": "CCc1ccc2c(C(=O)OC)c[nH]c2c1", "product": "CCc1c[c]c2c(C(=O)OC)c[nH]c2c1 + [H]", "bond_dissociation_enthalpy_kcal_per_mol": 114.2}
{"substituent": "ethyl", "molecule": "CCc1ccc2c(CC)c[nH]c2c1", "product": "CCc1c[c]c2c(CC)c[nH]c2c1 + [H]", "bond_dissociation_enthalpy_kcal_per_mol": 112.6}
{"substituent": "formyl", "molecule": "CCc1ccc2c(C=O)c[nH]c2c1", "product": "CCc1c[c]c2c(C=O)c[nH]c2c1 + [H]", "bond_dissociation_enthalpy_kcal_per_mol": 114.3}
{"substituent": "cyclopropyl", "molecule": "CCc1ccc2c(C3CC3)c[nH]c2c1", "product": "CCc1c[c]c2c(C3CC3)c[nH]c2c1 + [H]", "bond_dissociation_enthalpy_kcal_per_mol": 112.4}
{"substituent": "vinyl", "molecule": "C=Cc1c[nH]c2cc(CC)ccc12", "product": "C=Cc1c[nH]c2cc(CC)c[c]c12 + [H]", "bond_dissociation_enthalpy_kcal_per_mol": 111.5}
{"substituent": "trifluoromethyl", "molecule": "CCc1ccc2c(C(F)(F)F)c[nH]c2c1", "product": "CCc1c[c]c2c(C(F)(F)F)c[nH]c2c1 + [H]", "bond_dissociation_enthalpy_kcal_per_mol": 113.9}
{"substituent": "isopropyl", "molecule": "CCc1ccc2c(C(C)C)c[nH]c2c1", "product": "CCc1c[c]c2c(C(C)C)c[nH]c2c1 + [H]", "bond_dissociation_enthalpy_kcal_per_mol": 112.5}
{"substituent": "ethynyl", "molecule": "C#Cc1c[nH]c2cc(CC)ccc12", "product": "C#Cc1c[nH]c2cc(CC)c[c]c12 + [H]", "bond_dissociation_enthalpy_kcal_per_mol": 113.9}
{"substituent": "acetamido", "molecule": "CCc1ccc2c(NC(C)=O)c[nH]c2c1", "product": "CCc1c[c]c2c(NC(C)=O)c[nH]c2c1 + [H]", "bond_dissociation_enthalpy_kcal_per_mol": 112.2}
{"substituent": "hydroxy", "molecule": "CCc1ccc2c(O)c[nH]c2c1", "product": "CCc1c[c]c2c(O)c[nH]c2c1 + [H]", "bond_dissociation_enthalpy_kcal_per_mol": 112.4}
{"substituent": "dimethylamino", "molecule": "CCc1ccc2c(N(C)C)c[nH]c2c1", "product": "CCc1c[c]c2c(N(C)C)c[nH]c2c1 + [H]", "bond_dissociation_enthalpy_kcal_per_mol": 112.2}
{"substituent": "tert-butyl", "molecule": "CCc1ccc2c(C(C)(C)C)c[nH]c2c1", "product": "CCc1c[c]c2c(C(C)(C)C)c[nH]c2c1 + [H]", "bond_dissociation_enthalpy_kcal_per_mol": 111.7}
{"substituent": "carboxy", "molecule": "CCc1ccc2c(C(=O)O)c[nH]c2c1", "product": "CCc1c[c]c2c(C(=O)O)c[nH]c2c1 + [H]", "bond_dissociation_enthalpy_kcal_per_mol": 114.6}
{"substituent": "aminomethyl", "molecule": "CCc1ccc2c(CN)c[nH]c2c1", "product": "CCc1c[c]c2c(CN)c[nH]c2c1 + [H]", "bond_dissociation_enthalpy_kcal_per_mol": 112.4}
{"substituent": "amino", "molecule": "CCc1ccc2c(N)c[nH]c2c1", "product": "CCc1c[c]c2c(N)c[nH]c2c1 + [H]", "bond_dissociation_enthalpy_kcal_per_mol": 112.7}
{"substituent": "chloro", "molecule": "CCc1ccc2c(Cl)c[nH]c2c1", "product": "CCc1c[c]c2c(Cl)c[nH]c2c1 + [H]", "bond_dissociation_enthalpy_kcal_per_mol": 114.0}

Oxidation of the C(=O)-H group with hydrogen peroxide with OO:

{"substituent": "H", "molecule": "O=CCCCOc1ccccc1", "product": "O=C(O)CCCOc1ccccc1 + O", "reaction_enthalpy_kcal_per_mol": -88.2}
{"substituent": "methylsulfonyl", "molecule": "CS(=O)(=O)C(CC=O)COc1ccccc1", "product": "CS(=O)(=O)C(COc1ccccc1)CC(=O)O + O", "reaction_enthalpy_kcal_per_mol": -85.9}
{"substituent": "fluoromethyl", "molecule": "O=CCC(CF)COc1ccccc1", "product": "O=C(O)CC(CF)COc1ccccc1 + O", "reaction_enthalpy_kcal_per_mol": -88.7}
{"substituent": "acetoxy", "molecule": "CC(=O)OC(CC=O)COc1ccccc1", "product": "CC(=O)OC(COc1ccccc1)CC(=O)O + O", "reaction_enthalpy_kcal_per_mol": -88.5}
{"substituent": "2-hydroxyethyl", "molecule": "O=CCC(CCO)COc1ccccc1", "product": "O=C(O)CC(CCO)COc1ccccc1 + O", "reaction_enthalpy_kcal_per_mol": -88.9}
{"substituent": "chloromethyl", "molecule": "O=CCC(CCl)COc1ccccc1", "product": "O=C(O)CC(CCl)COc1ccccc1 + O", "reaction_enthalpy_kcal_per_mol": -88.7}